Calculated reaction energies (isolated molecules, 298.15 K, ±3 kJ/mol)

| reaction | type | reaction enthalpy (kJ/mol) | ΔG (kJ/mol) |
| --- | --- | --- | --- |
| Cc1cscc1S + chlorine, ClCl -> Cc1csc(Cl)c1S + hydrogen chloride, Cl | chlorination of the aromatic ring | -112.0 | -109.4 |
| Cc1cscc1S + nitric acid, O[N+](=O)[O-] -> Cc1c(S)csc1[N+](=O)[O-] + water, O | nitration of the aromatic ring with nitric acid | -110.4 | -104.1 |
| Cc1cscc1S + chlorine, ClCl -> Sc1cscc1CCl + hydrogen chloride, Cl | chlorination of a saturated carbon | -118.3 | -114.0 |
| Cc1cscc1S + nitric acid, O[N+](=O)[O-] -> Cc1csc([N+](=O)[O-])c1S + water, O | nitration of the aromatic ring with nitric acid | -120.0 | -110.9 |
| Cc1cscc1S + chlorine, ClCl -> Cc1c(S)csc1Cl + hydrogen chloride, Cl | chlorination of the aromatic ring | -108.5 | -107.3 |
| CC=C(C1CC1)P(C)C + bromine, BrBr -> CC(Br)C(Br)(C1CC1)P(C)C | addition of bromine to the C=C bond | -117.6 | -63.9 |
| CC=C(C1CC1)P(C)C + hydrogen, [H][H] -> CCC(C1CC1)P(C)C | hydrogenation of the C=C bond | -111.8 | -73.9 |
| CC=C(C1CC1)P(C)C + hydrogen, [H][H] -> CC=C(C(C)C)P(C)C | opening of the three-membered ring with hydrogen | -150.1 | -116.6 |
| CC=C(C1CC1)P(C)C + hydrogen bromide, Br -> CC(Br)C(C1CC1)P(C)C | addition of hydrogen bromide to the C=C bond | -66.9 | -18.7 |
| CC=C(C1CC1)P(C)C + hydrogen, [H][H] -> CC=C(CCC)P(C)C | opening of the three-membered ring with hydrogen | -152.8 | -120.3 |
| CC=C(C1CC1)P(C)C + hydrogen chloride, Cl -> CC(Cl)C(C1CC1)P(C)C | addition of hydrogen chloride to the C=C bond | -58.7 | -10.9 |
| CC=C(C1CC1)P(C)C + chlorine, ClCl -> CC=C(P(C)C)C1(Cl)CC1 + hydrogen chloride, Cl | chlorination of a saturated carbon | -126.4 | -122.9 |
| CC=C(C1CC1)P(C)C + 1,3-butadiene, C=CC=C -> CC1CC=CCC1(C1CC1)P(C)C | Diels-Alder reaction with 1,3-butadiene | -142.8 | -72.7 |
| c1snc2c1CCCC2 + chlorine, ClCl -> ClC1CCc2csnc2C1 + hydrogen chloride, Cl | chlorination of a saturated carbon | -130.6 | -127.8 |
| c1snc2c1CCCC2 + chlorine, ClCl -> ClC1CCc2nscc2C1 + hydrogen chloride, Cl | chlorination of a saturated carbon | -130.5 | -128.4 |
| c1snc2c1CCCC2 + chlorine, ClCl -> Clc1snc2c1CCCC2 + hydrogen chloride, Cl | chlorination of the aromatic ring | -111.6 | -110.0 |
| c1snc2c1CCCC2 + nitric acid, O[N+](=O)[O-] -> O=[N+]([O-])c1snc2c1CCCC2 + water, O | nitration of the aromatic ring with nitric acid | -105.5 | -100.1 |
| CSC(O)C(=O)OCC(C)=O + hydrogen peroxide, OO -> CC(=O)COC(=O)C(O)S(C)=O + water, O | oxidation of the sulfur atom with hydrogen peroxide | -220.7 | -212.4 |
| CSC(O)C(=O)OCC(C)=O + water, O -> CSC(O)C(=O)OCC(C)(O)O | hydration of the carbonyl group | -36.4 | 15.4 |
| CSC(O)C(=O)OCC(C)=O + methylamine, CN -> CN=C(C)COC(=O)C(O)SC + water, O | imine formation with methylamine | -1.5 | 4.9 |
| CSC(O)C(=O)OCC(C)=O + hydrogen, [H][H] -> CSC(O)C(=O)OCC(C)O | hydrogenation of the C=O bond | -76.1 | -37.6 |
| CSC(O)C(=O)OCC(C)=O + methane, C -> acetaldehyde, CC=O + CCOC(=O)C(O)SC | exchange of groups with methane | 26.5 | 16.0 |
| CSC(O)C(=O)OCC(C)=O + hydrogen cyanide, C#N -> CSC(O)C(=O)OCC(C)(O)C#N | addition of hydrogen cyanide to the carbonyl group | -47.1 | 2.0 |
| CSC(O)C(=O)OCC(C)=O + chlorine, ClCl -> CSC(O)C(=O)OCC(=O)CCl + hydrogen chloride, Cl | chlorination of a saturated carbon | -104.3 | -100.5 |
| CSC(O)C(=O)OCC(C)=O + hydroxylamine, NO -> CSC(O)C(=O)OCC(C)=NO + water, O | oxime formation | -45.1 | -42.6 |
| NC(=O)N1CCC(F)C1 + chlorine, ClCl -> NC(=O)N1CC(F)C(Cl)C1 + hydrogen chloride, Cl | chlorination of a saturated carbon | -118.6 | -114.8 |
| NC(=O)N1CCC(F)C1 + chlorine, ClCl -> NC(=O)N1CCC(F)C1Cl + hydrogen chloride, Cl | chlorination of a saturated carbon | -139.3 | -135.8 |
| NC(=O)N1CCC(F)C1 + water, O -> ammonia, N + O=C(O)N1CCC(F)C1 | hydrolysis of the C(=O)-N bond | -3.8 | -3.5 |
| CS(=O)(=O)c1ccc(C(CN)CO)nc1F + chlorine, ClCl -> CS(=O)(=O)c1ccc(C(CN)C(O)Cl)nc1F + hydrogen chloride, Cl | chlorination of a saturated carbon | -141.5 | -138.7 |
| CS(=O)(=O)c1ccc(C(CN)CO)nc1F -> C=C(CN)c1ccc(S(C)(=O)=O)c(F)n1 + water, O | loss of water | 39.3 | -11.3 |
| CS(=O)(=O)c1ccc(C(CN)CO)nc1F + methane, C -> CC(CN)c1ccc(S(C)(=O)=O)c(F)n1 + methanol, CO | exchange of groups with methane | 34.5 | 20.4 |
| CS(=O)(=O)c1ccc(C(CN)CO)nc1F + chlorine, ClCl -> CS(=O)(=O)c1c(Cl)cc(C(CN)CO)nc1F + hydrogen chloride, Cl | chlorination of the aromatic ring | -88.8 | -85.7 |
| CS(=O)(=O)c1ccc(C(CN)CO)nc1F -> CS(=O)(=O)c1ccc(C(C=O)CN)nc1F + hydrogen, [H][H] | loss of hydrogen from the alcohol | 88.2 | 47.6 |
| CS(=O)(=O)c1ccc(C(CN)CO)nc1F + methane, C -> ethanol, CCO + CS(=O)(=O)c1ccc(CCN)nc1F | exchange of groups with methane | 28.5 | 12.9 |
| CS(=O)(=O)c1ccc(C(CN)CO)nc1F + chlorine, ClCl -> CS(=O)(=O)c1cc(Cl)c(C(CN)CO)nc1F + hydrogen chloride, Cl | chlorination of the aromatic ring | -110.4 | -107.7 |
| CS(=O)(=O)c1ccc(C(CN)CO)nc1F + chlorine, ClCl -> CS(=O)(=O)c1ccc(C(Cl)(CN)CO)nc1F + hydrogen chloride, Cl | chlorination of a saturated carbon | -122.2 | -119.7 |